## Geometry, calculated (gas phase, Å, at the energy minimum)

38
C15H22S
H -0.273 1.927 -4.596
H -1.943 -1.440 -3.404
H 1.093 0.539 -0.029
C -1.594 -0.861 -2.548
H 0.803 1.618 -2.244
H -1.187 -0.477 0.182
H 1.864 0.681 5.098
H 3.535 -0.133 3.461
H -0.180 2.094 0.821
H -1.743 -2.487 -1.136
S -1.343 1.169 -4.327
H -0.482 -2.732 0.959
C -0.986 -1.788 -1.498
C 0.193 -0.104 3.997
C -1.018 1.921 -1.186
C -0.381 -1.016 -0.329
H 0.260 -0.370 -3.476
C 0.252 -1.968 0.690
H -1.880 1.355 -0.829
C 2.068 -1.011 2.166
C 0.717 -1.262 1.933
C 0.629 -0.000 -0.854
C -0.433 2.725 -0.031
H -1.268 -0.990 2.702
H 1.093 -2.484 0.221
H -1.399 2.601 -1.947
H -0.197 -2.389 -1.964
H 0.474 3.246 -0.340
C 0.000 0.987 -1.844
C -0.214 -0.799 2.865
C 2.482 -0.315 3.298
H 1.433 -0.548 -1.360
C -0.569 0.170 -3.013
H -1.145 3.473 0.316
H -2.466 -0.350 -2.134
C 1.545 0.142 4.217
H -0.544 0.244 4.709
H 2.802 -1.365 1.454
SMILES: CC[C@H]1C[C@H](Cc2ccccc2)CC[C@H]1S

38
C15H22S
C 0.207 -0.683 0.896
H -0.329 2.540 1.571
S 2.504 2.510 2.119
H -1.450 -2.302 -4.623
H 0.419 -1.373 1.720
C -1.647 -0.122 -1.411
H -1.884 -0.957 1.208
C 2.848 -0.965 -0.663
H 2.019 3.216 3.146
H -1.101 0.081 3.218
C -2.556 -1.159 -1.629
H -3.327 -1.353 -0.893
H 2.187 -1.825 -0.760
C -0.156 1.807 2.362
C -2.488 -1.940 -2.776
H 2.862 -0.963 1.496
C 1.230 1.201 2.164
C 2.684 -0.259 0.677
C -0.670 0.116 -2.378
H -3.203 -2.735 -2.929
H -2.716 1.002 0.057
C -0.595 -0.663 -3.528
H -0.184 2.355 3.306
H -1.096 1.586 -0.270
H 0.040 0.920 -2.227
C 1.308 0.380 0.873
C -1.242 0.735 2.353
H 3.454 0.510 0.762
C -1.199 -0.113 1.083
C -1.690 0.680 -0.140
C -1.504 -1.696 -3.730
H 2.628 -0.284 -1.487
H 1.459 0.539 3.004
H 0.171 -0.464 -4.264
H -2.223 1.202 2.465
H 1.131 1.066 0.036
H 0.242 -1.270 -0.022
H 3.870 -1.319 -0.788
SMILES: CC[C@H]1C[C@H](Cc2ccccc2)CC[C@@H]1S

31
C10H14ClN3O2S
C 0.319 -0.873 -2.645
Cl 3.956 1.427 0.304
C 2.842 1.114 1.607
H -0.567 -2.715 -2.868
H -2.428 -1.970 0.414
H 0.511 -0.812 1.410
H 4.273 0.100 2.774
C -2.746 0.964 -0.574
H 1.491 2.708 1.201
N -0.199 -2.153 -2.114
H 0.866 1.451 2.277
C -1.235 -1.770 -1.212
H -3.243 1.355 -1.451
C -0.830 -0.776 -0.222
H 1.321 1.188 -0.720
C 1.459 1.633 1.381
H 1.333 -1.144 -0.110
H 1.255 -0.626 -2.153
N -1.436 -2.044 0.214
H 2.563 0.257 3.485
O -2.817 0.334 1.556
C 0.780 0.963 0.202
H -3.503 0.324 2.229
H -2.166 -1.507 -1.711
O -0.536 1.531 0.089
S -0.788 0.627 -2.491
H 0.503 -0.946 -3.715
N -3.500 0.840 0.449
C 3.257 0.450 2.681
C 0.556 -0.542 0.355
C -1.289 0.615 -0.641
SMILES: C=C(Cl)C[C@H]1C[C@]23N[C@@H]2NCS[C@]3(/C=N\O)O1

40
C16H17N3O3S
H 2.166 3.170 1.545
H -2.813 -2.163 -1.727
C 0.751 -1.025 2.984
C 1.655 -0.934 -0.679
C -2.130 -1.841 -2.519
C 0.300 3.136 2.364
N 1.341 3.711 1.726
N 2.905 -0.627 -0.058
C 1.666 -0.243 2.297
H 0.922 -2.086 3.088
H -0.857 1.407 -3.056
C -2.755 -0.668 -3.262
N 1.543 1.065 2.096
O -0.702 3.725 2.723
C 1.279 -2.259 -0.883
H -1.377 1.526 3.675
O 2.957 -2.392 1.706
H 1.936 -3.057 -0.572
H -3.777 -0.914 -3.550
C 0.458 1.657 2.596
S 3.096 -0.985 1.535
H -1.223 1.781 -1.385
H -3.212 0.362 -1.435
H 1.107 1.123 -0.891
C 0.056 -2.520 -1.479
C -1.275 0.989 -2.135
H -0.244 -3.548 -1.640
H 3.212 0.324 -0.216
C -0.525 0.974 3.307
C -0.799 -1.495 -1.894
C -0.371 -0.389 3.507
C 0.815 0.096 -1.078
C -0.409 -0.167 -1.696
C -2.719 0.577 -2.387
H -3.262 1.399 -2.852
H -1.114 -0.953 4.052
H -2.003 -2.697 -3.183
H -2.198 -0.476 -4.183
O 4.265 -0.287 1.951
H 1.336 4.706 1.604
SMILES: NC(=O)c1cccc(S(=O)(=O)Nc2ccc3c(c2)CCCC3)n1